# Torsional profiles (calculated, isolated molecules, the rest relaxed at each angle, atoms numbered as in the SMILES, hydrogens last, ±0.1 kcal/mol)

## FC(F)(F)c1ccc(-c2cc[nH]n2)cc1

| C7-C8-C9-C10 angle (degrees) | energy (kcal/mol) |
| --- | --- |
| 0 | 0.0 |
| 60 | 2.3 |
| 120 | 2.2 |
| 180 | 0.0 |
| 240 | 2.2 |
| 300 | 2.3 |

## C=C[C@@H]1CC[C@@H]([N+](=O)[O-])C1

| C5-C6-N7-O8 angle (degrees) | energy (kcal/mol) |
| --- | --- |
| 0 | 0.8 |
| 60 | 0.0 |
| 120 | 0.6 |
| 180 | 0.8 |
| 240 | 0.0 |
| 300 | 0.6 |

## CC[C@@H]1CCN1

| C1-C2-C3-C4 angle (degrees) | energy (kcal/mol) |
| --- | --- |
| 0 | 4.1 |
| 60 | 1.1 |
| 120 | 4.1 |
| 180 | 0.2 |
| 240 | 3.4 |
| 300 | 0.4 |

## Cc1ccc([C@@](C)(N)C#N)cc1

| C4-C5-C6-C7 angle (degrees) | energy (kcal/mol) |
| --- | --- |
| 0 | 1.0 |
| 60 | 0.5 |
| 120 | 0.0 |
| 180 | 0.9 |
| 240 | 0.5 |
| 300 | 0.0 |